# Computed conformers of CP(C)C(=N)CCl (isolated molecules, atoms numbered as in the SMILES, hydrogens last, ±0.1 kcal/mol)

| conformer | shape | energy above the lowest (kcal/mol) |
| --- | --- | --- |
| 1 | C1-P2-C4-N5 51°; P2-C4-C6-Cl7 180° | 0.00 |
| 2 | C1-P2-C4-N5 94°; P2-C4-C6-Cl7 57° | 0.56 |
| 3 | C1-P2-C4-N5 87°; P2-C4-C6-Cl7 73° | 0.75 |
| 4 | C1-P2-C4-N5 120°; P2-C4-C6-Cl7 112° | 0.96 |